**Geometry (computed, isolated molecules, Å, at the energy minimum)**

27
C12H14O
H -1.23 1.00 -2.60
H 0.87 1.48 -1.37
C -1.27 0.97 -1.53
H 0.43 -1.32 1.52
H -0.56 -4.89 -0.99
H -1.66 2.40 0.13
C 0.10 -1.79 -1.86
H 0.31 -0.93 -2.48
H -0.18 -3.49 -3.31
C -0.34 -3.85 -1.17
H 1.67 -0.16 2.96
O -0.22 -3.07 -0.07
H 0.84 3.15 0.69
C 0.30 0.50 0.49
C 0.94 2.60 1.61
C 0.25 -0.85 0.57
H -1.94 0.24 -1.11
C 0.69 1.28 1.68
H -0.94 3.17 -1.36
H -0.05 0.02 3.27
H 1.08 1.28 3.79
H 1.26 3.14 2.48
C 0.00 1.24 -0.77
C -1.10 2.27 -0.79
C 0.04 -1.80 -0.50
C -0.15 -3.12 -2.30
C 0.86 0.56 3.00
SMILES: C=C(C)/C(=C/c1ccco1)C1CC1